## Enthalpies of isomers of C10H16OS (calculated, isolated molecules, 298.15 K, ±0.01 eV)

isomer,enthalpy above the lowest of these (eV)
C1CC[C@@]23OCC[C@H]2SC[C@@H]3C1,1.515
C1CC[C@@]23OCC[C@H]2SC[C@H]3C1,0.629
C1CC[C@@]23OCC[C@@H]2SC[C@@H]3C1,0.003
C1CC[C@@]23OCC[C@@H]2SC[C@H]3C1,0.000